# Bond lengths and angles (calculated, isolated molecules, atoms numbered as in the SMILES, hydrogens last)

## C/N=C(\CNC(C)=O)COC

bond	length (Å)
C1-N2	1.454
N2=C3	1.270
C3-C4	1.519
C4-N5	1.449
N5-C6	1.358
C6-C7	1.508
C6=O8	1.221
C3-C9	1.505
C9-O10	1.418
O10-C11	1.411

angle	value (degrees)
C1-N2-C3	120.7
N2-C3-C4	127.9
N2-C3-C9	117.3
C4-C3-C9	114.8
C3-C4-N5	111.2
C4-N5-C6	121.7
N5-C6-C7	115.4
N5-C6-O8	122.8
C7-C6-O8	121.8
C3-C9-O10	108.7
C9-O10-C11	111.3

## C/N=C(/CNC(C)=O)[S@](C)=O

bond	length (Å)
C1-N2	1.452
N2=C3	1.261
C3-C4	1.517
C4-N5	1.440
N5-C6	1.364
C6-C7	1.505
C6=O8	1.220
C3-S9	1.833
S9-C10	1.802
S9=O11	1.483

angle	value (degrees)
C1-N2-C3	120.8
N2-C3-C4	121.5
N2-C3-S9	125.8
C4-C3-S9	112.7
C3-C4-N5	111.9
C4-N5-C6	118.1
N5-C6-C7	116.0
N5-C6-O8	121.7
C7-C6-O8	122.3
C3-S9-C10	93.4
C3-S9-O11	105.7
C10-S9-O11	107.5

## C/N=C(/CNC(C)=O)c1ccc(OC)cc1

bond	length (Å)
C1-N2	1.451
N2=C3	1.274
C3-C4	1.508
C4-N5	1.435
N5-C6	1.351
C6-C7	1.509
C6=O8	1.222
C3-C9	1.488
C9:C10	1.390
C10:C11	1.394
C11:C12	1.392
C12-O13	1.356
O13-C14	1.416
C12:C15	1.397
C15:C16	1.382
C16:C9	1.400

angle	value (degrees)
C1-N2-C3	120.9
N2-C3-C4	118.2
N2-C3-C9	126.7
C4-C3-C9	115.0
C3-C4-N5	110.8
C4-N5-C6	121.2
N5-C6-C7	115.8
N5-C6-O8	122.1
C7-C6-O8	122.1
C3-C9-C10	120.8
C3-C9-C16	120.8
C10-C9-C16	118.4
C9-C10-C11	121.4
C10-C11-C12	119.4

## C/N=C(\CO)C(F)F

bond	length (Å)
C1-N2	1.451
N2=C3	1.269
C3-C4	1.515
C4-O5	1.419
C3-C6	1.501
C6-F7	1.367
C6-F8	1.359

angle	value (degrees)
C1-N2-C3	119.8
N2-C3-C4	128.1
N2-C3-C6	115.7
C4-C3-C6	116.1
C3-C4-O5	111.5
C3-C6-F7	108.7
C3-C6-F8	110.3
F7-C6-F8	106.3